Geometry, calculated (gas phase, Å, at the energy minimum)

**CCc1c(N)ncc2c1[C@@H](F)[C@H]2[C@](C)(CC)CO, C14H21FN2O**

Rotational constants (GHz): 0.705, 0.306, 0.244

39
C14H21FN2O
C -2.075 0.728 3.723
H -1.816 1.699 4.143
H 2.878 0.608 -2.719
H 0.480 -0.563 -4.228
H -2.100 2.165 1.372
H -2.013 -0.271 -0.012
H -0.529 -4.009 -3.153
C 0.307 2.223 2.320
H -1.121 1.843 -0.049
H -1.246 -0.850 2.548
F 1.100 1.920 -0.636
H -2.950 0.847 3.087
N -0.233 -3.061 -3.313
C 0.796 -0.508 -0.976
C 1.293 -0.645 -3.501
C -0.395 -2.267 0.134
H 2.425 0.965 -4.381
H 0.661 2.855 1.508
H 0.431 -2.951 -4.058
H 1.163 1.957 2.943
C -0.919 0.112 2.946
H 2.503 0.595 -0.139
H -0.829 -2.763 0.993
O -2.453 0.369 0.552
C -0.376 0.963 1.786
H -0.380 2.811 2.928
C 0.722 -1.134 -2.202
C 1.417 0.644 -0.213
H 1.971 -1.410 -3.896
C 2.036 0.679 -3.406
N -0.507 -2.907 -1.041
H 1.415 -0.197 1.835
C -1.523 1.395 0.861
C 0.685 0.105 1.079
H 1.383 1.473 -3.051
H -0.087 -0.093 3.627
C 0.008 -2.362 -2.147
H -2.356 0.080 4.552
C 0.235 -1.042 0.184

**CCc1c(/N=C/[C@@H]2CN[C@H]2C)cc(F)c(OC)c1O, C14H19FN2O2**

Rotational constants (GHz): 0.750, 0.176, 0.154

38
C14H19FN2O2
C 0.369 0.541 0.668
H -3.273 0.560 -0.203
H 0.605 2.507 5.237
H -2.058 -0.325 -1.129
H 0.717 -1.706 -4.728
C 0.521 0.715 3.047
C 1.717 -1.712 -1.941
C 0.879 -4.087 -2.732
H 2.631 -2.273 -1.734
C -1.478 1.701 -0.624
C 1.861 -0.824 -3.182
H -0.739 1.775 -1.421
H 1.171 0.020 -3.133
C -0.324 2.970 4.912
F 1.138 0.414 4.202
N 0.869 0.086 -0.573
H 2.857 -0.471 -3.437
O -2.358 2.599 1.909
H -0.889 3.307 5.775
C -0.764 1.364 0.653
H -2.535 2.778 2.841
H 0.524 -4.454 -1.768
H -0.267 -2.262 -2.652
C 1.021 0.219 1.860
C -2.526 0.651 -0.991
H -0.107 3.814 4.256
C 0.770 -2.586 -2.809
O -1.154 2.020 4.237
C -1.240 1.827 1.877
H -3.035 0.918 -1.916
H 1.000 -1.846 0.142
H 0.280 -4.556 -3.513
H -1.959 2.672 -0.515
C 1.168 -1.146 -0.685
N 1.378 -1.961 -4.006
H 1.917 -0.384 1.867
H 1.915 -4.391 -2.870
C -0.602 1.526 3.082

**CCc1c(/N=C\[C@@H]2CN[C@@H]2C)cc(F)c(OC)c1O, C14H19FN2O2**

Rotational constants (GHz): 0.556, 0.249, 0.200

38
C14H19FN2O2
H -1.915 0.688 2.569
H -0.522 -2.040 2.584
C -0.618 -1.003 2.902
C -1.140 0.663 0.026
H 4.491 2.054 0.600
H 0.882 2.882 1.394
H -1.336 -2.864 -3.517
O -2.729 -2.598 -1.996
C 2.287 2.778 -1.447
C 0.576 1.970 0.884
H 2.600 1.384 2.525
H -0.626 1.458 -1.916
N -0.677 1.804 0.721
H 3.208 0.881 -1.042
C -1.794 -3.417 -2.701
C -2.234 -1.459 0.021
C -2.161 -1.515 -1.372
H -0.707 -0.985 3.988
H 1.649 2.374 -2.235
C -1.061 0.636 -1.367
H -1.022 -3.781 -2.022
H -2.736 -0.871 2.554
C 1.680 1.046 0.485
C 2.839 1.081 1.506
H 1.748 3.567 -0.926
H 0.299 -0.478 2.630
C 2.708 1.689 -0.493
H 1.295 0.071 0.199
O -2.810 -2.495 0.685
H -2.360 -4.254 -3.098
C -1.584 -0.448 -2.041
H 3.164 3.221 -1.919
C -1.745 -0.373 0.744
F -1.535 -0.478 -3.385
N 3.486 2.127 0.687
C -1.832 -0.349 2.243
H 3.376 0.129 1.523
H -3.145 -3.095 0.007

**CCc1c(NC(C)=O)cnnc1/N=C\[C@@H]1CCCCNC1, C15H23N5O**

Rotational constants (GHz): 0.607, 0.143, 0.137

44
C15H23N5O
H 2.594 -1.529 -3.084
N -3.378 -0.927 2.038
H 1.798 3.287 -2.941
H -1.200 -2.805 1.200
H 2.680 0.370 -4.760
H 3.426 2.507 -4.180
N -1.973 2.104 0.490
N 1.982 2.328 -2.686
C 3.145 0.418 -3.774
H 0.434 -2.202 0.960
H 0.101 -3.333 2.274
C 2.638 -0.263 -1.342
C 1.743 0.818 -0.719
H 1.295 -0.359 -3.006
O -5.371 -0.115 1.267
H -4.837 -3.070 2.353
C 2.363 -0.493 -2.830
N 1.100 0.787 1.710
H 3.692 -0.015 -1.179
H 4.063 2.000 -2.626
C -5.399 -2.153 2.525
C -1.124 -0.120 1.906
C -2.470 0.045 1.612
H -2.981 -1.700 2.542
H 2.457 -1.195 -0.800
H 0.358 -0.992 3.126
H 3.002 0.798 1.085
C -0.570 -1.301 2.649
C 1.958 0.810 0.768
C -0.296 -2.484 1.718
H -6.402 -2.258 2.127
C -4.746 -0.961 1.867
H 1.229 2.878 -0.824
H -5.461 -1.984 3.599
H -3.878 1.379 0.646
H 0.702 0.576 -0.940
H -1.247 -1.599 3.454
C 2.008 2.236 -1.233
C 3.218 1.875 -3.317
N -0.675 1.950 0.737
H 2.976 2.578 -0.831
C -2.848 1.194 0.896
C -0.269 0.874 1.410
H 4.165 0.044 -3.887

**CCc1c(N[C@@H]2CCCCO2)ccc2cnoc12, C14H18N2O2**

Rotational constants (GHz): 0.973, 0.219, 0.191

36
C14H18N2O2
C -1.583 2.041 -1.770
H -1.471 2.478 -2.752
H 0.619 -3.267 -0.053
H 2.241 -3.274 -1.900
H 3.704 0.195 -1.502
C -0.914 0.384 -0.106
H -1.070 1.931 3.299
H -1.913 -0.789 2.163
H -1.061 0.401 4.179
H 4.445 -2.208 -1.710
C -2.502 2.545 -0.846
C -3.474 3.587 -0.781
N -4.075 3.627 0.374
H -0.050 0.602 -2.071
O 1.951 -0.244 -0.614
C -2.587 1.959 0.410
C -1.983 0.300 2.213
H 4.116 -1.742 -0.042
C 3.655 -1.920 -1.015
H 1.751 -2.387 0.981
H -3.757 4.308 -1.531
H 2.604 -0.767 -2.502
H 3.031 -3.925 -0.476
C 1.429 -2.538 -0.054
C -0.949 0.854 3.195
C 3.001 -0.634 -1.486
H 0.071 0.674 2.851
C -0.796 0.975 -1.387
N -0.159 -0.739 0.233
H 0.534 -1.353 -1.604
H -2.983 0.531 2.578
H 0.017 -0.839 1.219
C -1.829 0.874 0.835
C 2.603 -3.018 -0.901
O -3.522 2.591 1.155
C 0.906 -1.213 -0.580